Acidities, calculated (gas phase, 298.15 K, machine-learned potential, ±0.5 kcal/mol)

**CC1CCN(C#N)C(=O)C1**

{"ion_formed": "CC1[CH-]C(=O)N(C#N)CC1", "atom": "C", "deprotonation_enthalpy_kcal_per_mol": 355.3}

**CC1CCN(C(=O)O)C(=O)C1**

{"ion_formed": "CC1CCN(C(=O)[O-])C(=O)C1", "atom": "O", "deprotonation_enthalpy_kcal_per_mol": 345.5}

**CC1CCN(C)C(=O)C1**

{"ion_formed": "CC1[CH-]C(=O)N(C)CC1", "atom": "C", "deprotonation_enthalpy_kcal_per_mol": 375.5}

**CC1CCN(C2CC2)C(=O)C1**

{"ion_formed": "CC1[CH-]C(=O)N(C2CC2)CC1", "atom": "C", "deprotonation_enthalpy_kcal_per_mol": 374.0}